Geometry, calculated (isolated molecules, Å, at the energy minimum)

28
C14H12FN
C -1.9877 -0.1730 3.7594
C -1.5261 0.6970 1.5500
C 0.4105 0.7529 -3.4160
H 2.6459 -0.6454 -1.2943
C 0.1036 0.3661 -0.9976
H 1.1771 -0.9617 0.2128
C 2.2055 -0.2928 -2.2160
N -2.7755 -0.1896 4.9100
C 1.1312 0.6619 -4.6009
C -0.9402 -1.0786 3.5959
C -0.2004 -1.0896 2.4228
F 3.0951 -0.0117 -5.7006
C 2.9400 -0.3922 -3.3876
H -0.7083 -1.7784 4.3886
H -1.7645 1.4089 0.7720
C 0.3311 -0.2852 0.1546
C 0.9225 0.2695 -2.2078
C 2.3850 0.0841 -4.5635
H 0.7353 1.0276 -5.5365
H -0.5750 1.1996 -3.4302
H 3.9306 -0.8222 -3.3994
H 0.6089 -1.8008 2.3162
H -0.7698 1.0029 -1.0835
H -2.3159 -0.5616 5.7240
H -3.0796 1.4255 2.8277
C -2.2701 0.7155 2.7163
C -0.4749 -0.2110 1.3711
H -3.2343 0.6823 5.1125

Structure: Nc1ccc(/C=C/c2ccc(F)cc2)cc1